Effects of one substituent (computed, isolated molecules, 298.15 K, ±0.5 kcal/mol)

Bond dissociation enthalpy:

substituent,molecule,product,bond dissociation enthalpy (kcal/mol)
carbamoyl,N#CCNC(=O)NCC(N)=O,N#CCN[C]=O + [NH]CC(N)=O,95.1
cyano,N#CCNC(=O)NCC#N,N#CC[NH] + N#CCN[C]=O,95.7
tert-butyl,CC(C)(C)CNC(=O)NCC#N,CC(C)(C)C[NH] + N#CCN[C]=O,96.1
carboxy,N#CCNC(=O)NCC(=O)O,N#CCN[C]=O + [NH]CC(=O)O,96.4
phenyl,N#CCNC(=O)NCc1ccccc1,N#CCN[C]=O + [NH]Cc1ccccc1,96.7
formyl,N#CCNC(=O)NCC=O,N#CCN[C]=O + [NH]CC=O,97.1
methylsulfonyl,CS(=O)(=O)CNC(=O)NCC#N,CS(=O)(=O)C[NH] + N#CCN[C]=O,97.8
acetoxy,CC(=O)OCNC(=O)NCC#N,CC(=O)OC[NH] + N#CCN[C]=O,99.0

substituent,molecule,product,bond dissociation enthalpy (kcal/mol)
ethynyl,C#CCC(C)(C)CO,C#C[CH2] + C[C](C)CO,77.9
methyl,CCC(C)(C)CO,[CH2]C + C[C](C)CO,85.7
methoxy,COCC(C)(C)CO,[CH2]OC + C[C](C)CO,86.5
chloro,CC(C)(CO)CCl,C[C](C)CO + [CH2]Cl,87.5
benzyl,CC(C)(CO)CCc1ccccc1,C[C](C)CO + [CH2]Cc1ccccc1,87.5
aminomethyl,CC(C)(CO)CCN,C[C](C)CO + [CH2]CN,89.9
fluoro,CC(C)(CO)CF,C[C](C)CO + [CH2]F,90.4
acetoxy,CC(=O)OCC(C)(C)CO,[CH2]OC(C)=O + C[C](C)CO,91.0

Imine formation with methylamine with CN:

substituent,molecule,product,reaction enthalpy (kcal/mol)
dihydroxyboryl,NC(=O)C(=O)B(O)O,CN=C(B(O)O)C(N)=O + O,-9.1
H,NC(=O)C=O,CN=CC(N)=O + O,-8.6
carboxymethyl,NC(=O)C(=O)CC(=O)O,CN=C(CC(=O)O)C(N)=O + O,-6.5
methyl,CC(=O)C(N)=O,CN=C(C)C(N)=O + O,-3.8
4-methylphenyl,Cc1ccc(C(=O)C(N)=O)cc1,CN=C(C(N)=O)c1ccc(C)cc1 + O,-2.6
vinyl,C=CC(=O)C(N)=O,C=CC(=NC)C(N)=O + O,-2.4
cyclopropyl,NC(=O)C(=O)C1CC1,CN=C(C(N)=O)C1CC1 + O,1.4